Distorted molecules: calculated forces (eV/Å, ±0.009) and positions (Å); atoms in the order of the SMILES, hydrogens last

CC(=O)NCC=C=Cc1ccco1:

Energy above the relaxed shape: 9.08 eV

atom,Fx (eV/Å),Fy (eV/Å),Fz (eV/Å),x (Å),y (Å),z (Å)
C1,-4.90,1.01,-0.26,-2.34,-1.19,-1.61
C2,-3.53,2.64,10.29,-1.63,-0.05,-2.11
O3,3.81,1.35,-12.90,-1.42,0.00,-3.19
N4,-7.67,-11.50,-0.44,-1.44,1.12,-1.19
C5,11.11,-1.82,-5.74,-0.76,2.05,-1.63
C6,-4.28,13.99,-7.17,0.83,1.86,-1.12
C7,3.31,-6.93,2.51,1.14,0.86,-0.60
C8,2.26,-5.55,-2.46,1.68,-0.17,-0.13
C9,2.12,-8.02,7.31,1.50,-0.43,1.18
C10,0.24,2.46,-6.18,1.92,-1.64,2.03
C11,3.19,-5.00,4.23,1.54,-1.38,3.31
C12,-4.23,5.69,2.43,1.08,-0.18,3.36
O13,-2.07,6.04,0.83,0.91,0.24,2.09
H14,1.32,1.64,-0.70,-3.33,-1.59,-2.05
H15,-0.26,-0.08,3.95,-2.73,-1.05,-0.69
H16,3.55,-4.78,-0.01,-1.78,-1.95,-1.80
H17,0.55,1.02,1.72,-1.55,0.68,-0.32
H18,-3.04,11.66,5.21,-0.98,2.85,-1.35
H19,0.00,-1.66,-0.21,-0.77,2.34,-2.70
H20,-1.14,-2.25,0.52,1.48,2.84,-1.29
H21,-1.51,3.12,1.68,2.20,-1.13,-0.77
H22,0.31,-1.27,0.71,2.53,-2.29,1.45
H23,-0.68,0.83,-1.91,1.84,-1.96,4.26
H24,1.55,-2.58,-3.41,0.61,0.57,4.31

NCC(=S)OCF:

Energy above the relaxed shape: 4.58 eV

atom,Fx (eV/Å),Fy (eV/Å),Fz (eV/Å),x (Å),y (Å),z (Å)
N1,-1.56,1.32,-3.81,-1.09,-1.13,1.67
C2,0.73,-0.87,9.42,0.12,-0.30,1.31
C3,-1.84,1.67,7.42,0.40,0.62,0.25
S4,0.29,0.14,-1.85,0.47,2.19,0.70
O5,-0.45,0.26,-2.82,0.51,-0.19,-0.69
C6,0.24,-7.09,-10.76,0.44,0.57,-1.76
F7,-1.09,1.74,2.24,-0.77,0.73,-2.45
H8,1.22,0.22,1.65,-1.44,-1.59,0.75
H9,0.11,-0.07,0.93,-1.86,-0.44,1.66
H10,-1.69,-0.69,-3.23,0.51,0.16,2.46
H11,1.62,-1.45,-0.88,0.85,-1.04,1.34
H12,1.21,1.83,1.23,0.69,-0.29,-2.56
H13,1.22,2.99,0.46,1.14,1.28,-1.92

C=Cc1cccc(B(O)O)c1:

Energy above the relaxed shape: 1.16 eV

atom,Fx (eV/Å),Fy (eV/Å),Fz (eV/Å),x (Å),y (Å),z (Å)
C1,1.29,-0.38,4.31,0.37,2.98,2.12
C2,-1.13,-0.41,0.05,0.35,1.68,1.92
C3,0.82,-1.21,-2.97,0.06,1.03,0.67
C4,-0.20,2.21,2.31,-0.09,1.72,-0.57
C5,0.96,-3.97,2.81,-0.37,1.11,-1.77
C6,0.49,0.68,1.76,-0.35,-0.32,-1.82
C7,-0.87,3.30,-2.46,-0.07,-1.09,-0.63
B8,0.63,-3.10,0.77,-0.14,-2.58,-0.68
O9,-0.13,-1.51,0.67,-0.30,-3.22,-1.90
O10,-0.22,-1.77,-1.53,0.06,-3.27,0.53
C11,-0.46,-0.86,3.80,0.12,-0.37,0.53
H12,-0.55,-0.72,-1.18,0.61,3.41,3.14
H13,-0.22,2.54,-2.95,0.39,3.66,1.39
H14,0.32,-0.62,0.59,0.34,1.05,2.78
H15,-0.13,-1.48,-0.75,-0.07,2.85,-0.44
H16,-0.66,2.07,-3.13,-0.56,1.63,-2.60
H17,-0.13,-0.25,-0.35,-0.52,-0.82,-2.75
H18,0.07,2.00,-0.01,-0.34,-4.22,-1.85
H19,-0.13,2.29,0.30,0.09,-4.27,0.41
H20,0.22,1.20,-2.05,0.17,-0.99,1.54

C=C(C)[C@H]1C=C[C@@H](c2cccs2)C=C1:

Energy above the relaxed shape: 0.98 eV

atom,Fx (eV/Å),Fy (eV/Å),Fz (eV/Å),x (Å),y (Å),z (Å)
C1,-0.05,0.00,0.00,-0.96,-1.04,-3.82
C2,-0.07,0.31,0.21,-0.79,-0.67,-2.55
C3,0.09,3.28,1.03,-1.94,-0.45,-1.62
C4,0.02,0.04,0.01,0.60,-0.46,-1.98
C5,0.01,0.00,-0.03,0.78,0.95,-1.50
C6,0.03,0.00,0.02,1.13,1.29,-0.26
C7,0.00,0.00,0.01,1.40,0.30,0.83
C8,0.00,-0.01,-0.02,0.55,0.56,2.05
C9,-0.02,0.01,0.00,0.97,0.77,3.33
C10,0.02,0.01,0.04,-0.11,0.97,4.24
C11,-0.04,0.00,-0.01,-1.33,0.91,3.62
S12,0.00,0.00,0.02,-1.17,0.61,1.94
C13,0.00,0.00,0.01,1.24,-1.12,0.36
C14,0.00,-0.03,0.01,0.88,-1.45,-0.88
H15,0.00,-0.02,0.02,-0.11,-1.19,-4.48
H16,-0.02,0.01,-0.01,-1.94,-1.20,-4.24
H17,0.01,0.32,0.12,-1.86,-1.09,-0.74
H18,-0.03,0.27,0.05,-2.89,-0.66,-2.11
H19,0.02,-4.18,-1.44,-1.95,0.89,-1.15
H20,0.00,0.00,-0.01,1.31,-0.64,-2.80
H21,0.00,-0.01,0.00,0.59,1.73,-2.23
H22,0.00,0.00,0.00,1.23,2.33,0.00
H23,-0.01,-0.01,0.00,2.44,0.43,1.17
H24,0.02,0.00,0.00,2.01,0.78,3.62
H25,0.00,0.00,-0.02,0.01,1.14,5.30
H26,0.02,0.00,-0.01,-2.30,1.03,4.06
H27,-0.01,0.01,-0.01,1.42,-1.90,1.09
H28,0.00,0.00,0.00,0.78,-2.50,-1.15

CC(=O)NCOC(=O)/C=C\c1ccc(Cl)cc1:

Energy above the relaxed shape: 0.54 eV

atom,Fx (eV/Å),Fy (eV/Å),Fz (eV/Å),x (Å),y (Å),z (Å)
C1,1.13,0.36,-2.48,-2.46,0.68,0.58
C2,0.78,-1.20,0.95,-1.49,1.50,1.33
O3,0.11,0.35,0.19,-1.28,2.67,1.11
N4,1.01,3.25,0.53,-0.79,0.79,2.31
C5,-0.59,-0.96,0.77,-0.68,-0.58,2.45
O6,0.87,-0.59,-0.84,0.22,-1.17,1.53
C7,1.23,0.47,0.55,1.52,-0.94,1.76
O8,-0.52,-0.76,-1.07,1.92,-0.31,2.73
C9,-1.99,1.07,1.60,2.48,-1.56,0.74
C10,-1.36,0.73,-0.19,2.33,-1.42,-0.57
C11,2.48,-0.35,1.36,1.27,-0.62,-1.29
C12,0.86,0.73,2.60,0.98,0.69,-0.92
C13,-0.53,-0.25,-1.08,0.05,1.44,-1.56
C14,-0.53,0.72,-0.03,-0.54,0.87,-2.69
Cl15,-0.13,0.08,-0.06,-1.73,1.79,-3.54
C16,0.91,-0.22,0.61,-0.22,-0.38,-3.14
C17,-1.61,-1.66,-2.28,0.77,-1.10,-2.44
H18,-1.30,-0.85,1.19,-3.21,0.29,1.18
H19,-0.50,0.46,0.45,-1.91,-0.13,0.05
H20,-0.07,-0.18,0.03,-2.91,1.33,-0.17
H21,-1.06,-0.79,-0.73,-0.05,1.36,2.78
H22,0.03,-0.06,-0.02,-1.63,-1.07,2.26
H23,-0.08,0.11,-0.18,-0.34,-0.83,3.46
H24,0.61,-0.39,0.06,3.28,-2.08,1.21
H25,0.77,-0.40,-1.09,3.03,-1.96,-1.14
H26,-0.34,-0.48,-0.89,1.45,1.12,0.00
H27,0.02,0.39,0.19,-0.24,2.42,-1.24
H28,-0.15,-0.33,-0.46,-0.69,-0.76,-4.02
H29,-0.04,0.75,0.35,1.02,-2.11,-2.80

C=C[C@@H](C=O)N/C=C/O:

Energy above the relaxed shape: 0.40 eV

atom,Fx (eV/Å),Fy (eV/Å),Fz (eV/Å),x (Å),y (Å),z (Å)
C1,-1.08,-2.26,0.65,0.39,-0.80,1.98
C2,0.92,1.13,-1.57,0.76,0.32,1.43
C3,0.45,-2.47,0.90,0.87,0.56,-0.08
C4,-0.70,-0.64,0.23,2.30,0.80,-0.51
O5,0.25,0.02,-0.29,2.81,0.24,-1.44
N6,0.54,0.15,-1.23,0.32,-0.55,-0.83
C7,-0.74,-1.36,-0.25,-1.06,-0.50,-1.14
C8,1.41,-0.63,-1.74,-2.03,0.11,-0.42
O9,-0.72,-1.51,-1.44,-3.35,0.11,-0.73
H10,0.35,0.62,0.06,0.04,-1.67,1.40
H11,0.13,0.24,-0.03,0.33,-0.94,3.05
H12,0.15,0.54,0.42,1.07,1.14,2.04
H13,-1.14,2.11,-0.53,0.34,1.43,-0.28
H14,0.49,0.53,0.27,2.84,1.50,0.12
H15,-0.69,0.21,1.07,0.90,-0.72,-1.68
H16,0.30,1.01,0.68,-1.35,-1.27,-1.92
H17,-0.22,0.86,1.20,-1.73,0.76,0.34
H18,0.29,1.44,1.61,-3.50,-0.55,-1.48